Bonds broken and formed, calculated (isolated molecules, 298.15 K, bond dissociation enthalpies in kcal/mol, ±0.5 kcal/mol)

CCN=CCCO + O (water) -> CCN=CCO + CO (methanol); broken C-C in CCN=CCCO 78.8, O-H in O (water) 118.6; formed C-O in CCN=CCO 85.2, C-H in CO (methanol) 96.0; ΔH 197.4 - 181.2 = 16.2 kcal/mol

CCN=CCNC(C)=O + O (water) -> CC(=O)NCO + C=NCC; broken C-C in CCN=CCNC(C)=O 85.6, O-H in O (water) 118.6; formed C-O in CC(=O)NCO 93.0, C-H in C=NCC 96.9; ΔH 204.2 - 189.9 = 14.3 kcal/mol

CCN=CCOC(C)=O + ClCl (chlorine) -> CC(=O)OCC=NC(C)Cl + Cl (hydrogen chloride); broken C-H in CCN=CCOC(C)=O 85.2, Cl-Cl in ClCl (chlorine) 57.8; formed C-Cl in CC(=O)OCC=NC(C)Cl 70.6, H-Cl in Cl (hydrogen chloride) 103.0; ΔH 143.0 - 173.6 = -30.6 kcal/mol